# Calculated electron affinities of radicals (isolated molecules, 298.15 K, from a machine-learned potential, ±1.9 kJ/mol)

| radical | anion | electron affinity (kJ/mol) |
| --- | --- | --- |
| O=C1[CH]CC(CO)N1 | O=C1[CH-]CC(CO)N1 | 162 |
| [O]CC1CCC(=O)N1 | O=C1CCC(C[O-])N1 | 241 |
| O=C1CCC(CO)[N]1 | O=C1CCC(CO)[N-]1 | 288 |